**Computed geometry of O=[N+]([O-])c1ccc(C#CCF)cc1, C9H6FNO2 (isolated molecules, Å, at the energy minimum)**

Rotational constants (GHz): 3.379, 0.270, 0.250

19
O=[N+]([O-])c1ccc(C#CCF)cc1
C 0.207 -1.377 1.605
C -0.100 0.084 -0.294
O 1.263 -1.699 4.072
H 0.804 2.026 -0.144
F -2.398 -0.423 -4.421
C -1.695 0.697 -4.014
C -1.120 0.486 -2.692
C 0.643 1.080 0.350
C 0.938 -0.372 2.217
H -0.913 0.886 -4.748
H -0.886 -1.910 -0.161
O 2.143 0.281 4.070
H 1.744 1.605 2.129
C 1.168 0.855 1.613
H -2.386 1.539 -4.002
H 0.055 -2.315 2.116
C -0.646 0.314 -1.594
N 1.490 -0.615 3.556
C -0.313 -1.145 0.342